Reaction energies, calculated (isolated molecules, 298.15 K, ±3 kJ/mol):

reaction: type | reaction enthalpy (kJ/mol) | ΔG (kJ/mol)
- CSC1COC(CO)C1 + OO = CS(=O)C1COC(CO)C1 + O: oxidation of the sulfur atom with hydrogen peroxide | -222.3 | -214.2
- CSC1COC(CO)C1 = C=C1CC(SC)CO1 + O: loss of water | 22.8 | -25.0
- CSC1COC(CO)C1 + C = CO + CSC1COC(C)C1: exchange of groups with methane | 28.0 | 18.8
- CSC1COC(CO)C1 + ClCl = CSC1(Cl)COC(CO)C1 + Cl: chlorination of a saturated carbon | -123.7 | -120.2
- CSC1COC(CO)C1 = CSC1COC(C=O)C1 + [H][H]: loss of hydrogen from the alcohol | 79.8 | 47.0
- CSC1COC(CO)C1 + ClCl = CSC1CC(CO)OC1Cl + Cl: chlorination of a saturated carbon | -145.0 | -141.8